Calculated reaction enthalpies from bond strengths (gas phase, 298.15 K, bond dissociation enthalpies in kcal/mol, machine-learned potential, ±0.5 kcal/mol):

C=CCC(C)OC + chlorine (ClCl) → C=CCC(Cl)OC + chloromethane (CCl)
Broken: C-C in C=CCC(C)OC 86.3, Cl-Cl in chlorine (ClCl) 57.8
Formed: C-Cl in C=CCC(Cl)OC 85.0, C-Cl in chloromethane (CCl) 83.6
ΔH = 144.1 - 168.6 = -24.5 kcal/mol

C=CCC(C)ON=O + chloromethane (CCl) → CCC(C)ON=O + vinyl chloride (C=CCl)
Broken: C-C in C=CCC(C)ON=O 101.5, C-Cl in chloromethane (CCl) 83.6
Formed: C-C in CCC(C)ON=O 91.0, C-Cl in vinyl chloride (C=CCl) 94.6
ΔH = 185.1 - 185.6 = -0.5 kcal/mol

C=CCC(C)S + methane (C) → 1-butene (C=CCC) + CCS
Broken: C-C in C=CCC(C)S 69.4, C-H in methane (C) 104.7
Formed: C-C in 1-butene (C=CCC) 75.0, C-H in CCS 93.7
ΔH = 174.1 - 168.7 = 5.4 kcal/mol

C=CCC(C)[N+](=O)[O-] + hydrogen sulfide (S) → C=CCC(C)S + O=[NH+][O-]
Broken: C-N in C=CCC(C)[N+](=O)[O-] 63.2, S-H in hydrogen sulfide (S) 90.9
Formed: C-S in C=CCC(C)S 74.8, N-H in O=[NH+][O-] 70.4
ΔH = 154.1 - 145.2 = 8.9 kcal/mol